Vibrations (calculated, gas phase, harmonic)

**O=[N+]([O-])C[C@@H](O)CC1CC1, C6H11NO3**

Vibrational wavenumbers, cm⁻¹: 20, 62, 72, 116, 143, 238, 272, 341, 380, 400, 474, 522, 559, 627, 724, 782, 816, 840, 888, 909, 932, 940, 994, 1038, 1050, 1077, 1101, 1127, 1146, 1179, 1204, 1228, 1249, 1265, 1290, 1327, 1354, 1398, 1416, 1425, 1449, 1463, 1474, 1481, 1521, 1611, 3016, 3027, 3075, 3090, 3139, 3146, 3161, 3190, 3227, 3240, 3803
Zero-point energy: 460.8 kJ/mol
Entropy at 298.15 K (vibrations below 60 cm^-1 counted as 60): 422.5 J/(mol K)
Rotational constants (GHz): 3.529, 0.569, 0.544

**OCNCF, C2H6FNO**

Vibrational wavenumbers, cm⁻¹: 138, 153, 386, 412, 476, 583, 732, 901, 980, 1007, 1063, 1184, 1221, 1272, 1350, 1384, 1415, 1450, 1514, 1526, 1536, 3034, 3091, 3133, 3161, 3574, 3821
Zero-point energy: 242.2 kJ/mol
Entropy at 298.15 K (vibrations below 60 cm^-1 counted as 60): 310.2 J/(mol K)
Rotational constants (GHz): 8.388, 3.954, 2.953

**O=C(/C=C\[C@@H](O)S)c1ccc(C(F)(F)F)cc1, C11H9F3O2S**

Vibrational wavenumbers, cm⁻¹: 7, 20, 40, 49, 74, 96, 168, 180, 198, 249, 274, 297, 308, 343, 366, 402, 409, 425, 436, 490, 522, 586, 597, 610, 626, 640, 661, 706, 727, 757, 796, 813, 859, 874, 893, 911, 957, 987, 1004, 1009, 1030, 1045, 1091, 1128, 1149, 1183, 1205, 1213, 1248, 1268, 1274, 1336, 1338, 1345, 1358, 1433, 1453, 1474, 1553, 1621, 1647, 1667, 1703, 2696, 3087, 3163, 3191, 3200, 3207, 3213, 3221, 3665
Zero-point energy: 477.1 kJ/mol
Entropy at 298.15 K (vibrations below 60 cm^-1 counted as 60): 533.1 J/(mol K)
Rotational constants (GHz): 1.538, 0.135, 0.132